## Vibrations (computed, gas phase, harmonic)

### C=CC/C=C/c1cccc(Br)c1, C11H11Br

Frequencies (harmonic, cm-1): 20, 46, 89, 91, 110, 172, 230, 263, 297, 320, 345, 429, 437, 460, 558, 609, 669, 684, 696, 785, 838, 873, 899, 916, 924, 938, 964, 989, 995, 1012, 1021, 1071, 1098, 1113, 1145, 1185, 1229, 1241, 1291, 1301, 1321, 1332, 1339, 1364, 1456, 1458, 1481, 1508, 1611, 1639, 1688, 1706, 3028, 3075, 3139, 3142, 3152, 3153, 3180, 3198, 3207, 3217, 3237
Zero-point energy: 5.020 eV
Entropy at 298.15 K (vibrations below 60 cm^-1 counted as 60): 464.1 J/(mol K)
Rotational constants (GHz): 1.073, 0.269, 0.218

### C=CC/C=C\c1cccc(Br)c1, C11H11Br

Frequencies (harmonic, cm-1): 37, 52, 87, 123, 150, 181, 232, 271, 311, 331, 416, 450, 466, 510, 565, 621, 667, 678, 711, 760, 806, 864, 900, 921, 927, 944, 962, 992, 1000, 1013, 1023, 1042, 1096, 1102, 1117, 1185, 1207, 1228, 1275, 1305, 1325, 1337, 1352, 1437, 1449, 1454, 1488, 1512, 1607, 1640, 1689, 1694, 3026, 3063, 3145, 3145, 3157, 3166, 3181, 3199, 3205, 3217, 3240
Zero-point energy: 5.037 eV
Entropy at 298.15 K (vibrations below 60 cm^-1 counted as 60): 453.1 J/(mol K)
Rotational constants (GHz): 0.868, 0.455, 0.314

### C[C@@H]1CC[C@@H]([Si](C)(C)C)N(C/N=N\[C@H]2CCOCO2)C1, C14H29N3O2Si

Frequencies (harmonic, cm-1): 18, 39, 45, 59, 66, 85, 97, 117, 135, 137, 154, 169, 188, 196, 208, 213, 232, 237, 249, 259, 265, 280, 284, 320, 359, 385, 414, 419, 443, 458, 475, 501, 517, 550, 594, 628, 669, 683, 688, 698, 708, 724, 770, 780, 808, 857, 859, 866, 867, 873, 885, 900, 910, 922, 950, 971, 981, 998, 1005, 1016, 1034, 1057, 1063, 1096, 1113, 1130, 1131, 1145, 1175, 1178, 1192, 1215, 1243, 1244, 1251, 1265, 1280, 1287, 1291, 1301, 1303, 1311, 1322, 1340, 1345, 1346, 1356, 1361, 1367, 1381, 1398, 1398, 1409, 1413, 1421, 1442, 1451, 1457, 1459, 1462, 1469, 1474, 1476, 1479, 1484, 1490, 1501, 1505, 1508, 1508, 1520, 1604, 2905, 2935, 2946, 2956, 2990, 3006, 3020, 3022, 3025, 3026, 3027, 3027, 3031, 3042, 3063, 3064, 3088, 3100, 3102, 3105, 3107, 3108, 3113, 3116, 3117, 3121, 3129, 3143, 3158
Zero-point energy: 11.668 eV
Entropy at 298.15 K (vibrations below 60 cm^-1 counted as 60): 658.6 J/(mol K)
Rotational constants (GHz): 0.438, 0.179, 0.142

### C[C@@H]1CC[C@H]([Si](C)(C)C)N(C/N=N/[C@@H]2CCOCO2)C1, C14H29N3O2Si

Frequencies (harmonic, cm-1): 20, 20, 27, 52, 62, 72, 87, 106, 136, 150, 159, 174, 180, 188, 198, 212, 215, 225, 232, 238, 263, 271, 299, 317, 322, 354, 398, 429, 444, 454, 489, 509, 562, 577, 610, 635, 651, 670, 674, 681, 699, 701, 763, 782, 802, 848, 854, 858, 862, 872, 883, 901, 908, 940, 959, 963, 977, 995, 1003, 1035, 1045, 1054, 1085, 1091, 1110, 1126, 1140, 1146, 1173, 1179, 1201, 1213, 1221, 1250, 1257, 1271, 1273, 1284, 1286, 1292, 1305, 1311, 1322, 1334, 1344, 1360, 1369, 1371, 1378, 1388, 1393, 1402, 1410, 1412, 1418, 1440, 1458, 1461, 1462, 1469, 1471, 1476, 1479, 1486, 1488, 1492, 1499, 1505, 1506, 1528, 1550, 1600, 2991, 3007, 3016, 3017, 3023, 3023, 3025, 3026, 3028, 3029, 3030, 3038, 3054, 3062, 3074, 3076, 3086, 3096, 3097, 3103, 3104, 3106, 3107, 3107, 3108, 3112, 3116, 3120, 3147
Zero-point energy: 11.685 eV
Entropy at 298.15 K (vibrations below 60 cm^-1 counted as 60): 664.9 J/(mol K)
Rotational constants (GHz): 0.465, 0.163, 0.147

### O=C(Nc1ccc2ccnnc2c1)c1ccc2cn[nH]c2c1, C16H11N5O

Frequencies (harmonic, cm-1): 17, 26, 42, 74, 106, 134, 175, 185, 200, 238, 273, 299, 315, 373, 401, 416, 429, 436, 471, 480, 525, 534, 553, 572, 595, 614, 650, 669, 674, 681, 747, 759, 771, 796, 798, 805, 820, 826, 867, 873, 880, 890, 905, 926, 952, 970, 977, 982, 985, 999, 1045, 1105, 1113, 1118, 1159, 1163, 1198, 1222, 1229, 1245, 1268, 1283, 1297, 1304, 1337, 1351, 1376, 1398, 1405, 1438, 1467, 1475, 1511, 1525, 1539, 1560, 1609, 1620, 1627, 1673, 1675, 1743, 3181, 3184, 3186, 3187, 3204, 3209, 3213, 3254, 3257, 3629, 3691
Zero-point energy: 6.754 eV
Entropy at 298.15 K (vibrations below 60 cm^-1 counted as 60): 538.7 J/(mol K)
Rotational constants (GHz): 1.189, 0.098, 0.093

### COC(=O)/C=C/C=C/C=C/CF, C9H11FO2

Frequencies (harmonic, cm-1): 36, 48, 51, 92, 119, 147, 163, 177, 208, 226, 267, 290, 316, 374, 391, 492, 534, 678, 724, 738, 780, 863, 903, 939, 945, 956, 1001, 1037, 1043, 1051, 1122, 1162, 1170, 1186, 1202, 1222, 1249, 1274, 1291, 1319, 1329, 1330, 1377, 1424, 1478, 1496, 1508, 1508, 1642, 1681, 1706, 1774, 3040, 3065, 3082, 3146, 3146, 3153, 3154, 3166, 3179, 3179, 3197
Zero-point energy: 4.993 eV
Entropy at 298.15 K (vibrations below 60 cm^-1 counted as 60): 481.5 J/(mol K)
Rotational constants (GHz): 5.178, 0.202, 0.195